# Interaction energies of 2-hydroxypyridine (Oc1ccccn1) and urea (NC(N)=O), H···O, computed (gas phase, molecules kept rigid in the shapes that they have in contact, zero with the same shapes far apart, ±0.4 kJ/mol)

distance (Å),energy (kJ/mol)
1.29,-14.6
1.49,-59.6
1.69,-69.0
1.89,-64.2
2.09,-54.7
2.39,-40.1
2.69,-28.5
3.19,-16.0
3.69,-9.3
4.69,-3.6
5.69,-1.5
7.69,-0.4